## Computed geometry and vibrations (isolated molecules, Å, at the energy minimum)

### COC(=O)c1cc(N(C)C)c(C(F)(F)C(=O)O)cn1, C11H12F2N2O4

31
COC(=O)c1cc(N(C)C)c(C(F)(F)C(=O)O)cn1 C11H12F2N2O4
H 0.784 0.483 3.006
H 2.507 0.868 2.891
C 1.560 0.873 2.356
O -1.033 2.533 -2.355
N 1.691 0.021 1.164
C 2.741 0.546 0.285
C -1.242 0.541 -1.074
F 0.359 -1.788 2.950
H 2.581 1.592 0.013
F -1.042 -3.139 1.989
H -2.213 -2.243 0.255
N -2.019 -0.513 -0.832
C 0.431 -0.148 0.496
C -1.693 1.560 -2.081
H 2.795 -0.057 -0.618
C -1.581 -1.386 0.073
C 0.010 -2.343 1.749
C -3.332 2.233 -3.575
C -0.022 0.764 -0.447
O 2.349 -2.586 1.201
H 2.201 -1.612 1.362
C 1.193 -3.228 1.276
H 1.315 1.902 2.074
H 0.542 1.645 -0.713
H -4.292 1.863 -3.913
O 1.039 -4.382 1.010
H -3.434 3.210 -3.110
H -2.630 2.302 -4.402
C -0.380 -1.257 0.771
H 3.689 0.472 0.814
O -2.872 1.274 -2.615

Vibrational wavenumbers, cm⁻¹: 33, 39, 76, 80, 105, 116, 127, 143, 159, 166, 188, 226, 235, 254, 273, 277, 294, 300, 339, 362, 389, 410, 430, 487, 501, 505, 572, 574, 628, 645, 703, 733, 771, 792, 801, 815, 883, 933, 956, 968, 981, 1005, 1029, 1064, 1111, 1126, 1135, 1168, 1185, 1193, 1201, 1212, 1229, 1257, 1279, 1307, 1319, 1327, 1343, 1420, 1448, 1474, 1483, 1492, 1498, 1505, 1506, 1513, 1524, 1528, 1538, 1605, 1638, 1774, 1863, 3008, 3017, 3068, 3087, 3105, 3110, 3146, 3150, 3175, 3188, 3214, 3227
Zero-point energy: 145.9 kcal/mol
Entropy at 298.15 K (vibrations below 60 cm^-1 counted as 60): 569.6 J/(mol K)
Rotational constants (GHz): 0.677, 0.226, 0.192

### COC(=O)c1cc(N)c2cnc([N+](=O)[O-])cc2c1, C11H9N3O4

27
COC(=O)c1cc(N)c2cnc([N+](=O)[O-])cc2c1 C11H9N3O4
C 1.965 1.293 0.162
C -1.723 -1.367 -1.851
C -1.003 -0.370 1.697
H -2.310 -1.209 2.986
C 0.152 -0.026 -0.871
O -1.101 -1.152 -3.016
H 2.460 1.443 -0.785
O -2.742 -2.002 -1.744
H -1.129 -1.492 -5.001
C -1.014 -0.734 -0.702
H -1.806 -2.825 -4.023
H -2.750 -1.345 -4.264
C -1.747 -1.747 -4.149
H -2.496 -1.491 0.647
O 4.205 3.045 2.261
C -1.587 -0.911 0.573
H 0.405 0.993 3.627
C 0.769 0.547 0.261
N 1.947 1.729 2.533
N -1.594 -0.504 2.946
N 3.739 2.604 1.230
C 2.478 1.826 1.310
H -0.964 -0.572 3.726
C 0.192 0.396 1.547
H 0.592 0.095 -1.849
O 4.225 2.741 0.113
C 0.836 1.036 2.635

Vibrational wavenumbers, cm⁻¹: 27, 41, 66, 84, 98, 133, 161, 186, 202, 256, 273, 285, 288, 306, 324, 366, 415, 429, 508, 525, 546, 569, 573, 619, 623, 634, 660, 756, 764, 785, 800, 802, 850, 886, 906, 935, 941, 945, 964, 1027, 1082, 1110, 1139, 1150, 1186, 1222, 1228, 1275, 1290, 1328, 1344, 1383, 1424, 1439, 1452, 1475, 1485, 1497, 1508, 1538, 1603, 1623, 1641, 1667, 1683, 1781, 3069, 3153, 3174, 3184, 3194, 3222, 3233, 3576, 3678
Zero-point energy: 123.8 kcal/mol
Entropy at 298.15 K (vibrations below 60 cm^-1 counted as 60): 524.1 J/(mol K)
Rotational constants (GHz): 0.792, 0.223, 0.174

### COC(=O)c1cc(N)ccc1Cl, C8H8ClNO2

20
COC(=O)c1cc(N)ccc1Cl C8H8ClNO2
C -1.284 -0.662 0.771
C 0.619 -0.956 -0.936
H 0.671 3.696 -0.191
H -1.871 -3.387 2.348
C 1.644 -0.362 -1.667
Cl 0.321 -2.638 -1.216
O -1.096 -1.895 1.244
H -0.512 1.779 0.684
C -0.151 -0.176 -0.073
H 2.725 1.429 -2.105
C 1.914 0.989 -1.538
H -3.092 -2.408 1.485
C 0.113 1.190 0.025
N 1.443 3.139 -0.516
H 1.901 3.569 -1.302
H -2.301 -1.753 2.929
H 2.224 -0.972 -2.343
C 1.145 1.789 -0.690
C -2.168 -2.387 2.056
O -2.246 0.016 1.035

Vibrational wavenumbers, cm⁻¹: 32, 95, 106, 134, 158, 214, 243, 277, 283, 324, 348, 385, 415, 442, 507, 571, 632, 668, 688, 711, 794, 813, 834, 901, 922, 963, 1026, 1070, 1116, 1159, 1166, 1184, 1223, 1271, 1291, 1326, 1355, 1465, 1484, 1496, 1506, 1520, 1624, 1653, 1673, 1771, 3066, 3149, 3181, 3183, 3191, 3212, 3570, 3673
Zero-point energy: 94.4 kcal/mol
Entropy at 298.15 K (vibrations below 60 cm^-1 counted as 60): 442.7 J/(mol K)
Rotational constants (GHz): 1.216, 0.626, 0.426

### COC(=O)c1cc(/N=C\S[C@H]2C[C@@](C)(N)C2)cc(B(O)O)c1, C14H19BN2O4S

41
COC(=O)c1cc(/N=C\S[C@H]2C[C@@](C)(N)C2)cc(B(O)O)c1 C14H19BN2O4S
H -2.365 0.229 0.594
C -0.822 0.618 3.595
C -0.552 -1.469 -3.762
C 0.654 -0.904 -4.560
H 1.366 0.920 -5.137
C 0.466 1.604 1.801
C -0.495 1.192 0.885
H -0.205 0.699 -5.489
C -0.147 0.589 -1.322
H 0.497 -2.851 -2.391
C 1.581 -1.176 -3.346
H -0.037 0.846 -2.374
H 2.251 2.878 6.279
C 2.151 1.796 6.277
H 1.820 1.438 7.245
N 0.501 0.530 -4.781
O -4.070 -1.011 2.392
H 3.106 1.353 6.008
H 1.982 -0.267 -2.903
H -0.939 0.396 4.645
C 0.305 1.305 3.152
C 1.376 1.753 4.082
O 1.138 1.390 5.352
C -1.627 0.515 1.337
H 1.102 -2.760 -5.582
N -0.338 1.522 -0.479
B -3.074 -0.548 3.205
H 1.338 2.151 1.473
H -1.309 -0.717 -3.548
H 2.394 -1.875 -3.532
H -3.997 -1.249 4.751
C 0.386 -1.784 -2.573
H 0.229 -1.579 -6.564
H -3.924 -0.834 1.464
C -1.811 0.218 2.689
H -1.028 -2.345 -4.199
O 2.356 2.371 3.745
S -0.020 -1.128 -0.942
O -3.192 -0.771 4.542
C 1.005 -1.696 -5.806
H 1.950 -1.350 -6.226

Vibrational wavenumbers, cm⁻¹: 9, 18, 21, 32, 40, 46, 64, 92, 98, 121, 143, 163, 166, 205, 224, 226, 237, 260, 284, 301, 305, 336, 360, 380, 387, 408, 427, 442, 450, 468, 491, 496, 531, 541, 563, 573, 598, 638, 687, 698, 716, 758, 785, 807, 816, 847, 878, 886, 903, 916, 922, 934, 945, 950, 960, 971, 998, 1003, 1009, 1014, 1033, 1040, 1059, 1117, 1120, 1134, 1155, 1186, 1212, 1218, 1234, 1235, 1255, 1279, 1290, 1310, 1312, 1316, 1320, 1336, 1381, 1404, 1412, 1415, 1458, 1472, 1478, 1488, 1490, 1496, 1497, 1500, 1508, 1637, 1639, 1649, 1652, 1777, 3020, 3065, 3067, 3070, 3092, 3100, 3101, 3110, 3131, 3133, 3146, 3150, 3178, 3211, 3223, 3473, 3560, 3863, 3895
Zero-point energy: 205.3 kcal/mol
Entropy at 298.15 K (vibrations below 60 cm^-1 counted as 60): 665.8 J/(mol K)
Rotational constants (GHz): 0.401, 0.114, 0.095

### COC(=O)c1cc(/N=C/c2cc(/N=N/c3ccon3)nnn2)c[nH]1, C13H10N8O3

34
COC(=O)c1cc(/N=C/c2cc(/N=N/c3ccon3)nnn2)c[nH]1 C13H10N8O3
C 1.146 1.881 2.942
N -0.160 3.666 2.689
H 0.572 -3.266 -1.232
C -0.373 -1.229 -1.472
C -0.442 4.997 3.036
O -0.001 -5.067 -3.308
C -0.016 -6.258 -4.105
H 1.159 -1.904 0.522
N -1.345 -1.749 -3.393
N 0.843 3.230 3.300
H 0.414 -6.063 -5.083
N 1.978 1.298 3.809
H 0.001 1.716 1.108
O -1.308 -4.101 -4.870
N 2.355 0.051 3.603
H -1.877 -1.723 -4.246
H -1.035 -6.616 -4.227
C -0.701 -4.053 -3.824
C -0.657 -2.861 -2.982
H 0.581 -6.978 -3.558
C 0.744 -0.897 0.518
H -1.637 0.213 -2.608
C -0.038 -2.577 -1.788
N -1.471 5.555 2.440
O -1.529 6.832 2.947
C 0.207 5.874 3.947
H 1.063 5.673 4.562
C -1.184 -0.755 -2.492
C 1.121 -0.052 1.656
H -0.478 7.969 4.301
N 1.946 -0.626 2.546
N -0.020 -0.428 -0.391
C -0.528 7.000 3.837
C 0.668 1.248 1.815

Vibrational wavenumbers, cm⁻¹: 13, 22, 26, 45, 62, 68, 86, 102, 107, 118, 131, 154, 167, 196, 218, 237, 259, 295, 326, 352, 371, 380, 400, 465, 485, 533, 563, 580, 612, 617, 626, 629, 652, 668, 717, 770, 775, 798, 801, 807, 820, 822, 850, 890, 897, 917, 940, 956, 964, 970, 974, 991, 1014, 1024, 1030, 1042, 1066, 1125, 1140, 1148, 1151, 1186, 1209, 1221, 1236, 1287, 1302, 1329, 1363, 1381, 1404, 1439, 1468, 1478, 1480, 1484, 1497, 1508, 1532, 1540, 1566, 1598, 1603, 1621, 1658, 1764, 3068, 3099, 3152, 3185, 3238, 3267, 3276, 3278, 3307, 3656
Zero-point energy: 149.6 kcal/mol
Entropy at 298.15 K (vibrations below 60 cm^-1 counted as 60): 634.2 J/(mol K)
Rotational constants (GHz): 0.529, 0.070, 0.062

### COC(=O)c1cc(/N=C/c2cc(/N=N\c3ccon3)nnn2)c[nH]1, C13H10N8O3

34
COC(=O)c1cc(/N=C/c2cc(/N=N\c3ccon3)nnn2)c[nH]1 C13H10N8O3
N -0.559 -0.373 0.901
H -3.125 5.665 4.237
C -1.489 0.481 1.483
C 2.339 -2.816 -0.939
H -3.138 -0.971 1.861
O -2.351 4.479 2.718
C 2.542 -3.877 -3.403
C -2.728 0.022 1.906
H 3.449 -2.725 -6.278
H -3.754 6.005 2.616
H 0.859 1.139 0.570
N 2.273 -4.234 -1.132
N 1.614 -2.991 -3.661
H -0.633 2.568 1.579
C 1.318 -2.159 -0.294
H 4.358 -4.632 -4.486
O -4.312 3.539 3.312
C -2.639 2.203 2.342
C -1.435 1.875 1.765
N 3.484 -2.228 -1.293
N 2.443 -4.724 -2.263
N 3.642 -0.938 -1.058
C 0.560 0.094 0.498
N 2.688 -0.219 -0.504
H -4.336 1.070 2.806
C 3.077 -3.062 -5.327
O 1.954 -2.463 -4.896
C -3.199 3.454 2.842
C -2.869 5.732 3.183
N -3.408 1.071 2.419
H 0.407 -2.639 0.029
C 3.500 -3.989 -4.440
H -2.073 6.449 3.024
C 1.541 -0.804 -0.119

Vibrational wavenumbers, cm⁻¹: 13, 18, 38, 50, 52, 67, 90, 94, 102, 132, 148, 156, 161, 187, 207, 237, 281, 294, 323, 356, 378, 400, 440, 467, 503, 525, 545, 580, 598, 612, 630, 639, 651, 663, 717, 768, 774, 780, 801, 804, 821, 822, 850, 882, 889, 917, 934, 955, 956, 964, 972, 990, 1016, 1019, 1023, 1030, 1063, 1122, 1129, 1150, 1152, 1186, 1209, 1221, 1235, 1283, 1287, 1324, 1348, 1380, 1403, 1439, 1445, 1456, 1479, 1484, 1497, 1508, 1532, 1548, 1586, 1601, 1603, 1623, 1658, 1764, 3068, 3100, 3152, 3185, 3229, 3266, 3277, 3277, 3301, 3657
Zero-point energy: 149.5 kcal/mol
Entropy at 298.15 K (vibrations below 60 cm^-1 counted as 60): 631.2 J/(mol K)
Rotational constants (GHz): 0.679, 0.073, 0.072